# Reaction enthalpies from bond strengths (computed, isolated molecules, 298.15 K, bond dissociation enthalpies in kJ/mol, machine-learned potential, ±2 kJ/mol)

CC(C#N)c1ccc(N)cc1 + CCl (chloromethane) -> CCC(C#N)c1ccc(N)cc1 + Cl (hydrogen chloride): ΔH -34.1 kJ/mol
  broken: C-H in CC(C#N)c1ccc(N)cc1 432.7, C-Cl in CCl (chloromethane) 349.7
  formed: C-C in CCC(C#N)c1ccc(N)cc1 385.4, H-Cl in Cl (hydrogen chloride) 431.1